## Calculated geometry and vibrations (gas phase, Å, at the energy minimum)

### C/C=C/c1cccc([Si](C)(C)C)c1, C12H18Si

Harmonic vibrations (cm^-1): 14, 26, 79, 86, 123, 152, 154, 171, 181, 185, 190, 196, 199, 249, 275, 287, 346, 369, 434, 437, 544, 630, 633, 675, 699, 701, 708, 713, 767, 769, 787, 825, 854, 862, 864, 890, 918, 932, 970, 988, 997, 1014, 1066, 1106, 1124, 1151, 1196, 1238, 1286, 1287, 1294, 1298, 1326, 1340, 1354, 1415, 1433, 1457, 1459, 1461, 1469, 1470, 1478, 1488, 1501, 1518, 1618, 1634, 1710, 3026, 3026, 3027, 3031, 3090, 3108, 3108, 3110, 3112, 3113, 3114, 3119, 3133, 3152, 3154, 3154, 3181, 3197
Zero-point energy: 164.4 kcal/mol
Entropy at 298.15 K (vibrations below 60 cm^-1 counted as 60): 530.5 J/(mol K)
Rotational constants (GHz): 1.355, 0.326, 0.287

31
C/C=C/c1cccc([Si](C)(C)C)c1 C12H18Si
C 2.6519 -0.4408 -0.9888
C 0.7544 -2.0981 -0.9855
H 5.7581 -1.2887 -0.9476
H 3.4641 -2.3240 -1.4229
H 5.3421 -1.0553 -2.6342
C -3.5015 1.4142 -0.2066
H -4.2123 2.1163 0.2323
H -1.9106 0.2371 3.2717
H 0.8017 1.1039 0.0780
C -0.9276 -0.1716 0.1822
H -0.2901 2.5334 1.9249
C -1.1381 2.6861 1.2561
H -3.2567 -0.5141 2.4194
H -4.0387 0.4912 -0.4298
C 5.0458 -0.8026 -1.6152
H -0.9456 -3.3966 -0.9115
C -0.5638 -2.4104 -0.6852
C 0.4046 0.1166 -0.1310
H 1.3842 -2.8436 -1.4510
H -0.7633 3.1163 0.3263
H -3.4154 1.1306 3.0335
H 5.1385 0.2747 -1.4904
Si -2.0707 1.0969 0.9526
C -2.7234 0.4257 2.5696
C -1.3968 -1.4589 -0.1047
H -3.1533 1.8319 -1.1519
H -2.4235 -1.7258 0.1182
C 1.2637 -0.8264 -0.7049
C 3.6507 -1.2591 -1.3364
H 2.8688 0.6184 -0.8861
H -1.7970 3.4226 1.7190

### CC/C=C\c1cccc(-c2ccc(C#N)cc2)c1, C17H15N

Harmonic vibrations (cm^-1): 32, 45, 47, 68, 91, 128, 138, 158, 194, 216, 265, 271, 284, 332, 384, 410, 433, 471, 476, 512, 522, 551, 560, 600, 652, 678, 689, 718, 741, 761, 785, 807, 821, 854, 856, 867, 909, 930, 935, 979, 992, 995, 998, 1016, 1037, 1040, 1066, 1094, 1112, 1129, 1132, 1189, 1200, 1206, 1226, 1260, 1288, 1302, 1306, 1325, 1339, 1348, 1348, 1413, 1428, 1443, 1466, 1498, 1504, 1514, 1519, 1551, 1601, 1627, 1651, 1659, 1694, 2279, 3035, 3038, 3088, 3112, 3116, 3138, 3160, 3178, 3187, 3187, 3194, 3197, 3203, 3209, 3211
Zero-point energy: 169.0 kcal/mol
Entropy at 298.15 K (vibrations below 60 cm^-1 counted as 60): 533.5 J/(mol K)
Rotational constants (GHz): 0.727, 0.221, 0.173

33
CC/C=C\c1cccc(-c2ccc(C#N)cc2)c1 C17H15N
C -0.3212 -1.0221 4.0800
H 1.5658 -0.3944 4.8876
C 1.3112 0.0085 0.2637
H -1.2203 -0.7207 -2.1689
N -1.3179 -1.6585 6.3864
H 2.7456 0.9724 -3.2044
H 3.3102 -0.6410 0.7192
H 0.5515 2.2669 -3.6106
C 2.6628 -0.1941 -0.0226
C 3.1736 0.1587 -1.2657
H 4.2212 0.0002 -1.4795
C 0.7508 -0.3479 1.5838
H -2.0905 -1.5768 2.9989
H -3.7524 0.9806 -2.5130
C 0.1164 1.4603 -3.0311
C 0.4885 0.5574 -0.7215
C -3.0703 0.3705 -1.9215
H -3.6296 -0.4816 -1.5365
C 2.3436 0.7027 -2.2368
H 2.5034 0.2175 2.6906
H -0.5458 0.7692 -0.4895
C -0.8711 -1.3715 5.3570
C -1.8822 -0.0925 -2.7641
C 0.9820 0.8921 -1.9830
C -1.0871 -1.1837 2.9245
C -1.1169 1.0501 -3.3572
H -2.2556 -0.7126 -3.5821
H -1.1397 -1.0012 0.7978
C 0.9796 -0.5243 3.9897
H -1.6182 1.5832 -4.1584
C -0.5501 -0.8505 1.6915
C 1.5045 -0.1909 2.7511
H -2.7416 0.9742 -1.0754

### CC/C=C\c1cccc(C(=O)OC)c1, C12H14O2

Harmonic vibrations (cm^-1): 34, 45, 64, 101, 124, 138, 161, 192, 212, 213, 279, 306, 348, 367, 430, 461, 466, 498, 575, 662, 678, 712, 746, 781, 801, 814, 835, 873, 916, 946, 958, 997, 1003, 1017, 1030, 1040, 1095, 1110, 1128, 1139, 1186, 1187, 1211, 1230, 1263, 1301, 1306, 1326, 1344, 1347, 1415, 1445, 1468, 1484, 1496, 1499, 1504, 1508, 1514, 1520, 1626, 1654, 1695, 1776, 3036, 3039, 3066, 3092, 3116, 3121, 3136, 3148, 3158, 3176, 3179, 3198, 3219, 3224
Zero-point energy: 146.5 kcal/mol
Entropy at 298.15 K (vibrations below 60 cm^-1 counted as 60): 491.7 J/(mol K)
Rotational constants (GHz): 0.991, 0.442, 0.315

28
CC/C=C\c1cccc(C(=O)OC)c1 C12H14O2
H 0.5446 -3.4020 -0.6356
C 2.0073 -1.1770 0.0150
H 4.4631 -3.1238 -0.6814
H 4.4384 -1.9516 0.6660
H -0.7594 4.2988 0.8787
H 4.4010 -1.3680 -1.0052
H -3.3950 0.5650 1.2312
C -1.2193 2.6848 -0.4969
H 0.5158 3.9732 -0.2967
O 2.5690 -0.1557 0.3287
C 0.5309 -1.3472 -0.0173
H 0.2516 0.6616 0.6269
C -0.2387 3.5093 0.3367
C -0.2497 -0.2467 0.3277
H 0.2718 2.8865 1.0702
H -3.0621 2.8081 0.6880
O 2.6609 -2.2913 -0.3506
C -2.5028 0.8156 0.6678
H -0.6871 1.9007 -1.0337
H -1.6715 3.3342 -1.2501
C -1.4545 -2.6517 -0.3605
H -3.3094 -1.6365 -0.0108
C -1.6421 -0.3263 0.3159
C -0.0684 -2.5549 -0.3696
C 4.0864 -2.1670 -0.3394
C -2.3199 2.1003 0.3330
C -2.2303 -1.5525 -0.0153
H -1.9309 -3.5856 -0.6227

### CC/C=C/c1cccc(CC(=O)O)c1, C12H14O2

Harmonic vibrations (cm^-1): 12, 27, 34, 75, 77, 101, 130, 222, 229, 259, 303, 328, 366, 424, 449, 470, 500, 565, 598, 619, 640, 704, 734, 773, 798, 824, 852, 888, 919, 925, 931, 943, 983, 989, 996, 1016, 1049, 1097, 1108, 1137, 1155, 1178, 1189, 1241, 1254, 1280, 1307, 1323, 1328, 1343, 1351, 1378, 1391, 1414, 1478, 1486, 1490, 1506, 1513, 1523, 1631, 1653, 1707, 1815, 3028, 3038, 3074, 3082, 3115, 3120, 3134, 3142, 3143, 3175, 3180, 3183, 3202, 3767
Zero-point energy: 146.4 kcal/mol
Entropy at 298.15 K (vibrations below 60 cm^-1 counted as 60): 498.5 J/(mol K)
Rotational constants (GHz): 0.951, 0.361, 0.279

28
CC/C=C/c1cccc(CC(=O)O)c1 C12H14O2
C -2.4905 1.5146 0.9821
H 4.0864 0.2543 -1.8995
O -2.8157 -1.3151 3.2491
H -3.2688 1.8394 1.6595
H 4.6730 -1.1568 -2.7842
H 2.4254 -2.1901 -2.6850
C 2.5210 -1.1162 -2.5058
C -0.4022 0.3820 0.5974
C -1.2896 0.4674 2.9430
H -1.6406 1.6178 -2.2955
C 3.9466 -0.8156 -2.0481
C 0.5423 0.2057 -1.7268
H -2.8639 -2.2772 3.3193
H -3.4151 2.3694 -0.7530
H -2.0301 1.0259 3.5108
H 2.3188 -0.6161 -3.4541
C -0.4775 0.6561 -0.7711
C -1.5727 1.3874 -1.2403
C -1.3976 0.8028 1.4726
O -0.6388 -1.8409 3.1818
H -0.2949 0.7021 3.3147
C -1.5068 -1.0088 3.1470
H 0.4424 -0.1661 0.9950
H 4.1648 -1.3151 -1.1043
H 1.5777 -1.1630 -0.5175
H 0.4740 0.6402 -2.7197
C -2.5716 1.8103 -0.3731
C 1.5040 -0.6942 -1.4943